Geometry (computed, isolated molecules, Å, at the energy minimum)

C#C[C@@H]1CCC[C@@H]([C@H](C)COC(F)(F)F)CC1, C13H19F3O

36
C13H19F3O
H 3.033 0.353 -0.400
C 0.980 0.825 -0.088
H 1.004 1.792 -0.597
O -1.205 1.254 2.453
H -0.716 2.866 -1.265
H -0.852 -2.630 -2.026
C -1.265 2.162 1.334
C 1.360 -3.783 -1.116
F -0.853 0.874 4.546
C 2.007 -1.535 -0.345
H 1.684 -6.000 -0.762
H -0.326 2.713 1.271
H -0.743 -2.434 -0.291
C 2.068 -0.051 -0.708
C 1.530 -4.962 -0.924
F 0.421 2.301 3.554
H -0.543 -0.423 0.731
F -1.617 2.812 3.989
H 1.642 -1.674 0.677
C -0.757 -0.582 -1.372
H -2.433 3.031 -0.918
H -1.837 -0.555 -1.539
H 1.481 -2.103 -2.329
H 3.012 -1.955 -0.374
C 1.140 -2.349 -1.317
H -0.302 -0.140 -2.263
H -2.467 0.836 0.210
H 1.243 1.020 0.954
C -1.637 2.308 -1.097
C -1.507 1.346 0.081
H -1.877 1.773 -2.014
C -0.362 -2.052 -1.242
C -0.443 0.251 -0.123
H 2.041 0.040 -1.797
H -2.080 2.866 1.499
C -0.823 1.803 3.607

Rotational constants (GHz): 0.728, 0.222, 0.197

C#C[C@@H]1CCC[C@H]([C@H](C)COC(F)(F)F)CC1, C13H19F3O

36
C13H19F3O
H -0.188 3.174 -1.185
C 1.033 0.104 -0.473
C 0.272 3.045 -0.207
H 0.198 3.996 0.320
H -0.835 -0.146 0.569
H 0.263 -1.240 -2.882
H 1.253 1.597 1.927
H 1.396 -1.697 0.655
F -0.805 -0.218 4.559
C 1.119 -4.729 -1.417
H 2.195 -1.645 -0.900
H -2.182 1.160 -1.167
O -0.519 0.899 2.737
H -0.901 -2.545 -2.837
H -0.735 1.188 -2.156
C -0.501 -1.712 -2.259
C 0.667 -3.630 -1.212
C 0.143 -2.281 -0.982
C -1.260 0.614 -1.388
H 1.280 0.456 -1.478
H -0.654 -2.373 -0.238
C 0.201 1.880 1.965
H 1.329 2.828 -0.359
C -0.415 1.934 0.582
H -2.337 -1.241 -1.275
C -1.646 -0.745 -1.964
H 1.511 -5.700 -1.591
F 1.212 0.290 3.997
C 1.262 -1.404 -0.388
C -0.389 0.569 -0.129
H 0.113 2.848 2.457
H -2.205 -0.575 -2.886
H -1.466 2.205 0.718
H 1.763 0.573 0.189
C -0.062 0.706 3.975
F -0.110 1.815 4.724

Rotational constants (GHz): 0.628, 0.252, 0.204

C#C[C@@H]1CCC[C@H](CCO)[C@@H](Cl)C1, C11H17ClO

30
C11H17ClO
C 1.753 -1.403 1.158
H 0.591 0.712 -2.730
Cl -0.768 -0.132 2.775
H 0.880 1.542 -1.218
C 0.697 -0.497 0.521
H -0.750 -1.909 1.271
C 3.181 -0.978 0.888
H 0.084 -1.401 -1.362
C -3.170 1.624 -0.302
C -0.674 -0.834 1.111
H -1.240 1.671 0.466
H 3.420 -1.053 -0.177
H -2.763 -0.486 0.973
C -1.823 1.054 -0.225
C -1.895 -0.380 0.327
H 3.860 -1.642 1.429
H 0.937 0.529 0.805
H -5.267 2.473 -0.457
C -4.287 2.070 -0.392
H 4.249 0.618 1.228
O 3.332 0.364 1.334
C 0.298 0.739 -1.678
H -2.044 -1.065 -0.511
H -1.318 2.094 -2.038
H -1.752 0.414 -2.261
H 1.722 -0.806 -1.337
H 1.601 -1.416 2.238
H 1.622 -2.428 0.795
C 0.707 -0.573 -1.011
C -1.183 1.095 -1.622

Rotational constants (GHz): 1.041, 0.446, 0.355

C#C[C@@H]1CCC[C@H](CCO)[C@H](Cl)C1, C11H17ClO

30
C11H17ClO
C 0.636 0.154 -0.795
H 1.764 -0.575 -4.334
C 0.224 -1.271 -0.443
H -1.908 -1.012 -0.715
C -1.877 1.325 4.043
H 2.743 -0.141 -0.432
H -1.175 2.486 1.006
H 2.368 1.262 -1.421
H -2.925 0.606 1.159
H 0.807 2.141 -0.083
H -1.431 -2.540 -0.018
C -1.871 0.972 2.890
H 0.026 0.478 -1.646
Cl 1.305 0.871 1.787
C -1.222 -1.469 0.005
C -1.503 -0.958 1.415
C 2.100 0.219 -1.238
H -2.324 -1.522 1.861
C -1.886 0.527 1.493
O 1.543 -0.111 -3.526
C 0.374 1.209 0.279
C -1.093 1.487 0.580
H 2.264 -1.641 -2.323
H 3.453 -0.413 -2.766
C 2.407 -0.571 -2.491
H 0.394 -1.886 -1.328
H 0.889 -1.654 0.338
H -1.866 1.639 5.057
H -1.587 1.522 -0.394
H -0.629 -1.135 2.042

Rotational constants (GHz): 1.326, 0.417, 0.368

C#C[C@@H]1CCC[C@@](COP(C)C)(C(=O)C2CCCCC2)S1, C17H27O2PS

48
C17H27O2PS
H 2.609 -0.599 -1.194
H -4.648 0.397 0.600
H -0.735 0.239 -2.691
H -0.227 -3.088 0.938
C -0.254 1.085 -2.195
C -1.402 -4.623 3.491
C -3.580 0.450 0.380
H 2.083 -2.131 0.431
H 3.055 1.493 -2.432
C 1.407 -2.847 2.335
H -3.441 0.820 -0.637
H -3.028 3.966 1.552
H 2.053 1.877 -4.657
S -0.844 -1.233 2.304
H 0.856 2.850 -2.724
C 0.049 -0.409 -0.215
C 0.239 -0.175 1.294
C 0.753 0.531 -1.182
C 2.557 0.663 -2.943
H 0.675 1.935 1.353
O -1.282 1.704 0.903
C 2.176 -1.846 1.483
H -3.282 3.270 -0.065
O -0.601 -1.337 -0.640
C -0.146 1.273 1.629
C -0.813 -3.829 2.803
H -0.298 2.341 -3.943
H -1.929 -5.324 4.090
C 1.874 -0.226 -1.909
H 1.839 -0.106 2.712
H -4.549 3.147 1.176
H 3.335 0.098 -3.458
H 1.429 -1.096 -2.400
H 1.519 -2.613 3.396
C 1.710 -0.405 1.668
C 0.435 1.972 -3.225
H -3.154 -0.548 0.465
H 1.805 -3.851 2.174
H 2.332 0.261 1.063
C 1.551 1.222 -3.943
H -0.310 1.359 2.707
H 3.238 -1.905 1.729
H 1.119 0.396 -4.515
C -0.082 -2.862 1.994
C -3.473 3.139 1.001
P -2.788 1.555 1.597
H -1.028 1.639 -1.664
H 1.197 1.368 -0.635

Rotational constants (GHz): 0.308, 0.222, 0.151

C#C[C@@H]1CCC[C@@](Cl)(Cc2cncnn2)C1, C12H14ClN3

30
C12H14ClN3
C -0.180 -0.129 0.678
H 1.395 2.851 1.684
H 4.469 3.218 -1.029
N 3.822 1.302 -0.749
N 2.935 3.217 0.363
H 0.771 -1.397 -0.717
H 0.515 0.221 -1.336
C -2.853 0.785 -2.410
C 2.091 2.412 0.981
H 0.926 0.438 2.421
C 0.048 -0.578 -0.764
C -2.296 -1.535 0.721
C -1.023 -1.137 1.453
H -2.845 -2.264 1.316
Cl -1.055 1.460 0.692
C -2.088 -0.042 -1.981
H -0.401 -2.027 1.598
H -2.858 -2.433 -1.168
N 2.970 0.498 -0.110
H -0.826 -1.616 -2.395
H -1.325 -3.001 -0.514
H -3.514 1.532 -2.774
C 2.097 1.031 0.740
H -2.941 -0.663 0.599
H 1.646 -0.883 1.488
C 3.763 2.602 -0.492
C 1.150 0.086 1.413
H -1.243 -0.729 2.441
C -1.194 -1.102 -1.504
C -1.957 -2.118 -0.643

Rotational constants (GHz): 0.909, 0.306, 0.298